# Computed acidities (isolated molecules, 298.15 K, ±2 kJ/mol)

## COC(=O)c1cnc(S)cn1

| ion formed | atom | deprotonation enthalpy (kJ/mol) |
| --- | --- | --- |
| COC(=O)c1cnc([S-])cn1 | S | 1359 |

## NCCNC(=O)NCCc1ccccc1

| ion formed | atom | deprotonation enthalpy (kJ/mol) |
| --- | --- | --- |
| NCC[N-]C(=O)NCCc1ccccc1 | N | 1483 |
| NCCNC(=O)[N-]CCc1ccccc1 | N | 1486 |

## Fc1ccc(C=CS)cc1

| ion formed | atom | deprotonation enthalpy (kJ/mol) |
| --- | --- | --- |
| Fc1ccc(C=C[S-])cc1 | S | 1397 |

## OC1CCCC1Br

| ion formed | atom | deprotonation enthalpy (kJ/mol) |
| --- | --- | --- |
| [O-]C1CCCC1Br | O | 1518 |